A relaxed molecule: calculated positions (Å); atoms in no particular order

{"atoms": ["O", "C", "C", "H", "C", "H", "H", "H", "C", "H", "C", "C", "H", "H", "H", "H", "H", "H", "F", "C", "O", "C"],
 "positions": [[0.61, -2.853, 0.677], [-2.474, 1.807, 0.013], [1.145, 1.388, -0.17], [2.627, -3.302, 0.193], [-3.483, 1.171, -0.573], [1.819, 2.199, -0.433], [1.352, 0.503, -2.17], [1.04, -0.909, 1.392], [-1.157, 1.155, 0.245], [1.496, -1.798, -1.551], [1.295, -1.59, 0.59], [2.009, -2.822, 0.942], [2.286, -2.995, 1.973], [-4.435, 1.653, -0.734], [-3.38, 0.147, -0.91], [1.345, 1.103, 0.862], [-2.558, 2.829, 0.355], [-1.114, 0.145, -0.167], [-0.956, 1.006, 1.621], [1.312, 0.244, -1.12], [-0.164, 1.964, -0.26], [1.386, -1.046, -0.777]]}

Bonds of each atom but hydrogen, with their lengths:
O1: C11 1.439, C12 1.424
C2: C5 1.329, C9 1.488, H17 1.081
C3: H6 1.087, H16 1.089, C20 1.496, O21 1.433
C5: C2 1.329, H14 1.079, H15 1.083
C9: C2 1.488, H18 1.092, F19 1.399, O21 1.377
C11: O1 1.439, H8 1.083, C12 1.467, C22 1.474
C12: O1 1.424, H4 1.083, C11 1.467, H13 1.081
F19: C9 1.399
C20: C3 1.496, H7 1.082, C22 1.337
O21: C3 1.433, C9 1.377
C22: H10 1.085, C11 1.474, C20 1.337

Double bonds: C2=C5, C20=C22

C9 [C@H]: H18, F19, O21 anticlockwise seen from C2
C20=C22 Z: C3 and C11 on the same side

SMILES: C=C[C@H](F)OC/C=C\[C@@H]1CO1

Atoms in the order of the SMILES: C5, C2, C9, F19, O21, C3, C20, C22, C11, C12, O1